## Bond lengths and angles of FC[C@@H](F)CS, computed (isolated molecules, atoms numbered as in the SMILES, hydrogens last)

bond	length (Å)
F1-C2	1.385
C2-C3	1.506
C3-F4	1.392
C3-C5	1.515
C5-S6	1.810
C2-H7	1.088
C2-H8	1.089
C3-H9	1.092
C5-H10	1.086
C5-H11	1.088
S6-H12	1.337

angle	value (degrees)
F1-C2-C3	110.5
C2-C3-F4	108.8
C2-C3-C5	114.3
F4-C3-C5	107.3
C3-C5-S6	113.0